Computed conformers of CS(=O)(=O)CNS(=O)(=O)CC1CC1 (isolated molecules, atoms numbered as in the SMILES, hydrogens last, machine-learned potential, ±0.4 kJ/mol)

conformer  shape                                                                                          relative energy (kJ/mol)
1          C1-S2-C5-N6 -70°; S2-C5-N6-S7 104°; C5-N6-S7-O8 -11°; N6-S7-C10-C11 -65°; S7-C10-C11-C12 85°   0.0
2          C1-S2-C5-N6 -69°; S2-C5-N6-S7 100°; C5-N6-S7-O8 -5°; N6-S7-C10-C11 -53°; S7-C10-C11-C12 -145°  1.8
3          C1-S2-C5-N6 -69°; S2-C5-N6-S7 96°; C5-N6-S7-O8 4°; N6-S7-C10-C11 175°; S7-C10-C11-C12 80°      4.1
4          C1-S2-C5-N6 171°; S2-C5-N6-S7 99°; C5-N6-S7-O8 160°; N6-S7-C10-C11 -50°; S7-C10-C11-C12 -143°  6.9